**Calculated bonds broken and formed (isolated molecules, 298.15 K, bond dissociation enthalpies in kcal/mol, ±0.5 kcal/mol)**

C=CCNCS + ammonia (N) → NCS + C=CCN: ΔH 4.9 kcal/mol
  broken: C-N in C=CCNCS 79.2, N-H in ammonia (N) 107.2
  formed: C-N in NCS 81.1, N-H in C=CCN 100.4

FC(F)(F)N1CCNCC1 + chlorine (ClCl) → FC(F)(F)N1CCN(Cl)CC1 + hydrogen chloride (Cl): ΔH -8.3 kcal/mol
  broken: N-H in FC(F)(F)N1CCNCC1 96.2, Cl-Cl in chlorine (ClCl) 57.8
  formed: N-Cl in FC(F)(F)N1CCN(Cl)CC1 59.3, H-Cl in hydrogen chloride (Cl) 103.0